## Bond dissociation enthalpies (computed, isolated molecules, 298.15 K, some bonds left out, ±2 kJ/mol)

### CC(C)(C)c1ccc2nc(C#N)[nH]c2c1

bond: radicals formed, bond dissociation enthalpy (kJ/mol)
C-C: methyl radical ([CH3]) + C[C](C)c1ccc2nc(C#N)[nH]c2c1, 315.6
C-C: tert-butyl radical (C[C](C)C) + N#Cc1nc2cc[c]cc2[nH]1, 415.0
N-H: CC(C)(C)c1ccc2c(c1)[N]C(C#N)=N2 + hydrogen atom ([H]), 416.5
C-H: [CH2]C(C)(C)c1ccc2nc(C#N)[nH]c2c1 + hydrogen atom ([H]), 427.8
C-H: CC(C)(C)c1[c]cc2nc(C#N)[nH]c2c1 + hydrogen atom ([H]), 468.2
C-H: CC(C)(C)c1[c]c2[nH]c(C#N)nc2cc1 + hydrogen atom ([H]), 471.7
C-H: CC(C)(C)c1c[c]c2nc(C#N)[nH]c2c1 + hydrogen atom ([H]), 480.0
C-C: CC(C)(C)c1ccc2n[c][nH]c2c1 + [C]#N, 557.3

### COc1ccc(PCB(O)O)cc1

C-O: methyl radical ([CH3]) + [O]c1ccc(PCB(O)O)cc1, 269.3
C-P: COc1ccc([PH])cc1 + [CH2]B(O)O, 274.5
P-H: COc1ccc([P]CB(O)O)cc1 + hydrogen atom ([H]), 319.6
C-P: COc1cc[c]cc1 + OB(O)C[PH], 362.1
C-H: [CH2]Oc1ccc(PCB(O)O)cc1 + hydrogen atom ([H]), 409.5
C-B: [CH2]Pc1ccc(OC)cc1 + O[B]O, 425.0
C-O: methoxy radical (C[O]) + OB(O)CPc1cc[c]cc1, 428.3
C-H: COc1c[c]c(PCB(O)O)cc1 + hydrogen atom ([H]), 469.1
C-H: COc1[c]cc(PCB(O)O)cc1 + hydrogen atom ([H]), 470.5
O-H: COc1ccc(PCB([O])O)cc1 + hydrogen atom ([H]), 476.4
B-O: COc1ccc(PC[B]O)cc1 + hydroxyl radical ([OH]), 625.7

### CC(=O)Nc1cccc(C(=O)OCC=O)c1

C-O: CC(=O)Nc1cccc(C([O])=O)c1 + [CH2]C=O, 334.4
C-C: [CH2]OC(=O)c1cccc(NC(C)=O)c1 + formyl radical ([CH]=O), 336.4
C-N: acetyl radical (C[C]=O) + [NH]c1cccc(C(=O)OCC=O)c1, 351.3
C-C: methyl radical ([CH3]) + O=[C]Nc1cccc(C(=O)OCC=O)c1, 369.1
C-H: CC(=O)Nc1cccc(C(=O)O[CH]C=O)c1 + hydrogen atom ([H]), 372.2
C-H: CC(=O)Nc1cccc(C(=O)OC[C]=O)c1 + hydrogen atom ([H]), 373.9
N-H: CC(=O)[N]c1cccc(C(=O)OCC=O)c1 + hydrogen atom ([H]), 407.3
C-H: [CH2]C(=O)Nc1cccc(C(=O)OCC=O)c1 + hydrogen atom ([H]), 409.8
C-O: CC(=O)Nc1cccc([C]=O)c1 + [O]CC=O, 419.6
C-C: CC(=O)Nc1c[c]ccc1 + O=[C]OCC=O, 458.2
C-N: CC([NH])=O + O=CCOC(=O)c1c[c]ccc1, 461.3
C-H: CC(=O)Nc1c[c]cc(C(=O)OCC=O)c1 + hydrogen atom ([H]), 472.4
C-H: CC(=O)Nc1[c]ccc(C(=O)OCC=O)c1 + hydrogen atom ([H]), 474.5
C-H: CC(=O)Nc1[c]c(C(=O)OCC=O)ccc1 + hydrogen atom ([H]), 478.5
C-H: CC(=O)Nc1cc[c]c(C(=O)OCC=O)c1 + hydrogen atom ([H]), 478.5

### Cc1ccc(C2NC2N(C)C)cc1

C-N: C[N]C1NC1c1ccc(C)cc1 + methyl radical ([CH3]), 314.5
C-H: [CH2]c1ccc(C2NC2N(C)C)cc1 + hydrogen atom ([H]), 372.7
C-N: Cc1ccc(C2[CH]N2)cc1 + C[N]C, 375.1
C-H: [CH2]N(C)C1NC1c1ccc(C)cc1 + hydrogen atom ([H]), 392.0
C-H: Cc1ccc([C]2NC2N(C)C)cc1 + hydrogen atom ([H]), 399.4
N-H: Cc1ccc(C2[N]C2N(C)C)cc1 + hydrogen atom ([H]), 407.1
C-H: Cc1ccc(C2N[C]2N(C)C)cc1 + hydrogen atom ([H]), 410.3
C-C: methyl radical ([CH3]) + CN(C)C1NC1c1cc[c]cc1, 431.9
C-C: Cc1cc[c]cc1 + CN(C)C1[CH]N1, 466.2
C-H: Cc1[c]cc(C2NC2N(C)C)cc1 + hydrogen atom ([H]), 470.1
C-H: Cc1c[c]c(C2NC2N(C)C)cc1 + hydrogen atom ([H]), 470.6